**Bond dissociation enthalpies, calculated (isolated molecules, 298.15 K, some bonds left out, ±0.02 eV)**

C#CCC(=O)NCC(F)(F)F

| bond | radicals formed | bond dissociation enthalpy (eV) |
| --- | --- | --- |
| C-H | [C]#CCC(=O)NCC(F)(F)F + [H] | 5.803 |
| C-F | C#CCC(=O)NC[C](F)F + [F] | 5.542 |
| C-C | [C]#C + [CH2]C(=O)NCC(F)(F)F | 5.296 |
| N-H | C#CCC(=O)[N]CC(F)(F)F + [H] | 4.833 |
| C-N | C#CC[C]=O + [NH]CC(F)(F)F | 4.349 |
| C-N | C#CCC([NH])=O + [CH2]C(F)(F)F | 4.322 |
| C-H | C#CCC(=O)N[CH]C(F)(F)F + [H] | 4.111 |
| C-C | C#CCC(=O)N[CH2] + F[C](F)F | 4.012 |
| C-H | C#C[CH]C(=O)NCC(F)(F)F + [H] | 3.765 |
| C-C | C#C[CH2] + O=[C]NCC(F)(F)F | 3.403 |

CC(=O)Nc1cccc2cc(Cl)[nH]c12

| bond | radicals formed | bond dissociation enthalpy (eV) |
| --- | --- | --- |
| C-H | CC(=O)Nc1cccc2[c]c(Cl)[nH]c12 + [H] | 5.256 |
| C-H | CC(=O)Nc1cc[c]c2cc(Cl)[nH]c12 + [H] | 4.942 |
| C-N | CC([NH])=O + Clc1cc2ccc[c]c2[nH]1 | 4.921 |
| C-H | CC(=O)Nc1[c]ccc2cc(Cl)[nH]c12 + [H] | 4.920 |
| C-H | CC(=O)Nc1c[c]cc2cc(Cl)[nH]c12 + [H] | 4.917 |
| C-Cl | CC(=O)Nc1cccc2c[c][nH]c12 + [Cl] | 4.393 |
| C-H | [CH2]C(=O)Nc1cccc2cc(Cl)[nH]c12 + [H] | 4.248 |
| N-H | CC(=O)[N]c1cccc2cc(Cl)[nH]c12 + [H] | 4.007 |
| C-C | [CH3] + O=[C]Nc1cccc2cc(Cl)[nH]c12 | 3.899 |
| N-H | CC(=O)Nc1cccc2c1[N]C(Cl)=C2 + [H] | 3.816 |
| C-N | C[C]=O + [NH]c1cccc2cc(Cl)[nH]c12 | 3.498 |

OC(CF)Cc1ccccc1

| bond | radicals formed | bond dissociation enthalpy (eV) |
| --- | --- | --- |
| C-F | [CH2]C(O)Cc1ccccc1 + [F] | 4.915 |
| C-H | OC(CF)Cc1cc[c]cc1 + [H] | 4.903 |
| C-H | OC(CF)Cc1c[c]ccc1 + [H] | 4.886 |
| C-H | OC(CF)Cc1[c]cccc1 + [H] | 4.881 |
| O-H | [O]C(CF)Cc1ccccc1 + [H] | 4.669 |
| C-C | [CH2]C(O)CF + [c]1ccccc1 | 4.499 |
| C-H | OC([CH]F)Cc1ccccc1 + [H] | 4.394 |
| C-O | [OH] + FC[CH]Cc1ccccc1 | 4.204 |
| C-H | O[C](CF)Cc1ccccc1 + [H] | 4.108 |
| C-H | OC([CH]c1ccccc1)CF + [H] | 3.923 |
| C-C | O[CH]Cc1ccccc1 + [CH2]F | 3.863 |
| C-C | O[CH]CF + [CH2]c1ccccc1 | 3.259 |

CC(=O)N1CCCC1OCc1ccccc1C(=O)O

| bond | radicals formed | bond dissociation enthalpy (eV) |
| --- | --- | --- |
| C-H | CC(=O)N1CCCC1OCc1ccc[c]c1C(=O)O + [H] | 4.922 |
| C-H | CC(=O)N1CCCC1OCc1[c]cccc1C(=O)O + [H] | 4.915 |
| C-H | CC(=O)N1CCCC1OCc1cc[c]cc1C(=O)O + [H] | 4.907 |
| C-H | CC(=O)N1CCCC1OCc1c[c]ccc1C(=O)O + [H] | 4.875 |
| O-H | CC(=O)N1CCCC1OCc1ccccc1C([O])=O + [H] | 4.723 |
| C-O | CC(=O)N1CCCC1OCc1ccccc1[C]=O + [OH] | 4.684 |
| C-C | CC(=O)N1CCCC1OCc1[c]cccc1 + O=[C]O | 4.585 |
| C-C | [CH2]OC1CCCN1C(C)=O + O=C(O)c1[c]cccc1 | 4.401 |
| C-H | CC(=O)N1CC[CH]C1OCc1ccccc1C(=O)O + [H] | 4.373 |
| C-H | CC(=O)N1C[CH]CC1OCc1ccccc1C(=O)O + [H] | 4.286 |
| C-H | [CH2]C(=O)N1CCCC1OCc1ccccc1C(=O)O + [H] | 4.285 |
| C-N | C[C]=O + O=C(O)c1ccccc1COC1CCC[N]1 | 4.190 |
| C-H | CC(=O)N1CCC[C]1OCc1ccccc1C(=O)O + [H] | 4.173 |
| C-H | CC(=O)N1[CH]CCC1OCc1ccccc1C(=O)O + [H] | 3.987 |
| C-C | [CH3] + O=[C]N1CCCC1OCc1ccccc1C(=O)O | 3.873 |
| C-H | CC(=O)N1CCCC1O[CH]c1ccccc1C(=O)O + [H] | 3.720 |
| C-O | CC(=O)N1[CH]CCC1 + [O]Cc1ccccc1C(=O)O | 3.673 |
| C-O | CC(=O)N1CCCC1[O] + [CH2]c1ccccc1C(=O)O | 3.342 |

CC(=O)OCC(C)(C)N

| bond | radicals formed | bond dissociation enthalpy (eV) |
| --- | --- | --- |
| C-H | [CH2]C(C)(N)COC(C)=O + [H] | 4.447 |
| N-H | CC(=O)OCC(C)(C)[NH] + [H] | 4.405 |
| C-O | C[C]=O + CC(C)(N)C[O] | 4.321 |
| C-H | CC(=O)O[CH]C(C)(C)N + [H] | 4.274 |
| C-H | [CH2]C(=O)OCC(C)(C)N + [H] | 4.272 |
| C-C | [CH3] + CC(C)(N)CO[C]=O | 4.081 |
| C-O | CC([O])=O + [CH2]C(C)(C)N | 3.892 |
| C-N | C[C](C)COC(C)=O + [NH2] | 3.764 |
| C-C | C[C](N)COC(C)=O + [CH3] | 3.593 |
| C-C | [CH2]OC(C)=O + C[C](C)N | 3.584 |

CS(=O)(=O)C(O)C(=O)OC[N+](=O)[O-]

| bond | radicals formed | bond dissociation enthalpy (eV) |
| --- | --- | --- |
| C-H | [CH2]S(=O)(=O)C(O)C(=O)OC[N+](=O)[O-] + [H] | 4.549 |
| C-H | CS(=O)(=O)C(O)C(=O)O[CH][N+](=O)[O-] + [H] | 4.372 |
| C-O | CS(=O)(=O)C(O)[C]=O + [O]C[N+](=O)[O-] | 4.335 |
| C-O | CS(=O)(=O)[CH]C(=O)OC[N+](=O)[O-] + [OH] | 4.064 |
| C-O | CS(=O)(=O)C(O)C([O])=O + [CH2][N+](=O)[O-] | 3.926 |
| C-H | CS(=O)(=O)[C](O)C(=O)OC[N+](=O)[O-] + [H] | 3.764 |
| C-C | CS(=O)(=O)[CH]O + O=[C]OC[N+](=O)[O-] | 3.730 |
| C-S | [CH3] + O=C(OC[N+](=O)[O-])C(O)[S](=O)=O | 3.117 |
| C-N | [CH2]OC(=O)C(O)S(C)(=O)=O + O=[N+][O-] | 2.520 |
| C-S | C[S](=O)=O + O=C([CH]O)OC[N+](=O)[O-] | 2.234 |

S=CCC1CC1

| bond | radicals formed | bond dissociation enthalpy (eV) |
| --- | --- | --- |
| C-H | S=CCC1[CH]C1 + [H] | 4.718 |
| C-H | S=CC[C]1CC1 + [H] | 4.623 |
| C-H | S=[C]CC1CC1 + [H] | 3.984 |
| C-C | [CH]=S + [CH2]C1CC1 | 3.562 |
| C-C | [CH2]C=S + [CH]1CC1 | 3.419 |
| C-H | S=C[CH]C1CC1 + [H] | 3.271 |

CC(C)(C)c1ccc2cc(N)oc2c1

| bond | radicals formed | bond dissociation enthalpy (eV) |
| --- | --- | --- |
| C-H | CC(C)(C)c1ccc2[c]c(N)oc2c1 + [H] | 5.237 |
| C-H | CC(C)(C)c1[c]c2oc(N)cc2cc1 + [H] | 4.924 |
| C-H | CC(C)(C)c1c[c]c2cc(N)oc2c1 + [H] | 4.901 |
| C-N | CC(C)(C)c1ccc2c[c]oc2c1 + [NH2] | 4.877 |
| C-H | CC(C)(C)c1[c]cc2cc(N)oc2c1 + [H] | 4.842 |
| C-H | [CH2]C(C)(C)c1ccc2cc(N)oc2c1 + [H] | 4.430 |
| C-C | C[C](C)C + Nc1cc2cc[c]cc2o1 | 4.272 |
| N-H | CC(C)(C)c1ccc2cc([NH])oc2c1 + [H] | 3.430 |
| C-C | [CH3] + C[C](C)c1ccc2cc(N)oc2c1 | 3.266 |